Geometry, computed (gas phase, Å, at the energy minimum)

23
C10H10N2O
C 3.649 -0.028 -0.897
C -0.504 -0.371 -1.340
C 2.757 0.191 0.140
C -2.353 0.359 1.832
N -2.084 0.036 0.534
H 1.515 -0.807 -3.442
C -3.811 0.345 2.207
H 4.709 0.077 -0.717
C 3.199 -0.385 -2.179
H -4.021 1.225 2.808
C 0.925 -0.315 -1.422
H 0.270 0.456 1.656
H 3.100 0.465 1.127
C 1.850 -0.531 -2.451
H -2.858 -0.166 -0.072
O -1.480 0.625 2.643
C 1.401 0.044 -0.141
H 3.923 -0.548 -2.965
H -4.000 -0.534 2.821
H -4.475 0.324 1.345
C -0.819 -0.051 -0.046
H -1.201 -0.610 -2.125
N 0.309 0.198 0.683
SMILES: CC(=O)Nc1cc2ccccc2[nH]1

24
C7H16O
H -1.349 -0.519 -3.597
H -0.489 0.704 -1.496
H 0.362 -1.122 0.797
C -0.339 -1.401 -1.897
H -1.102 0.143 2.429
H -0.978 1.901 2.541
C 0.380 1.000 1.106
H 1.411 1.863 2.780
H 3.463 1.060 2.051
H 1.481 -0.252 -0.237
H -1.558 -0.292 -0.531
C -0.948 1.057 1.851
O 2.751 1.067 1.411
H -2.385 -1.529 -2.593
H 1.462 0.092 2.718
H -1.786 1.161 1.165
C 0.477 -0.217 0.189
C -1.380 -1.436 -3.007
C -0.546 -0.236 -0.939
H -0.369 -2.337 -1.334
H 0.662 -1.334 -2.331
C 1.515 1.003 2.111
H 0.486 1.902 0.495
H -1.218 -2.275 -3.683
SMILES: CCCC[C@@H](C)CO

22
C7H13NS
H 0.934 -0.800 -2.744
H -0.798 -1.008 1.814
C -0.125 0.385 -1.278
C 0.366 -0.950 -1.826
C 0.478 -1.935 0.357
H 1.141 -2.447 1.055
H 0.933 2.446 0.564
H -0.342 -2.623 0.132
H -1.731 1.413 1.611
C -1.040 1.542 0.776
H -0.487 -1.587 -2.077
H 0.270 2.564 2.196
H -1.854 -0.233 -0.164
C -0.877 0.215 0.042
H 2.024 -1.138 -0.670
H -1.436 2.323 0.125
H 0.741 1.034 -1.129
S 1.167 0.367 1.763
N 1.197 -1.685 -0.880
C -0.123 -0.693 1.017
H -0.778 0.881 -2.001
C 0.339 1.930 1.315
SMILES: C1C[C@@H]2CCS[C@@H]2CN1

22
C7H13NS
H -0.042 -0.268 1.343
S 2.408 -0.762 -0.041
C -2.120 -0.391 -0.346
H 1.228 2.137 -0.010
C 1.107 1.451 0.830
C 2.410 0.689 1.084
C 0.077 0.394 0.474
H -0.181 -2.273 -0.012
H -1.216 1.497 -0.847
H 0.772 0.166 -1.540
C -0.124 -1.657 -0.921
H -1.810 1.399 0.815
H 0.821 2.035 1.706
H -2.293 -0.978 0.570
H -3.093 -0.101 -0.741
H -2.003 -1.940 -1.668
C 0.722 -0.433 -0.628
C -1.303 0.843 0.024
N -1.426 -1.167 -1.369
H 3.292 1.292 0.884
H 2.458 0.328 2.109
H 0.314 -2.261 -1.715
SMILES: C1C[C@@H]2CCS[C@H]2CN1